# Bond lengths and angles of O=C(O)C/C=C/[C@@H](O)Cc1ccccc1, calculated (gas phase, atoms numbered as in the SMILES, hydrogens last)

bond: length (Å)
- O1=C2: 1.202
- C2-O3: 1.350
- C2-C4: 1.506
- C4-C5: 1.493
- C5=C6: 1.330
- C6-C7: 1.493
- C7-O8: 1.421
- C7-C9: 1.535
- C9-C10: 1.503
- C10:C11: 1.395
- C11:C12: 1.393
- C12:C13: 1.389
- C13:C14: 1.392
- C14:C15: 1.389
- C15:C10: 1.397

angle: value (degrees)
- O1-C2-O3: 122.7
- O1-C2-C4: 126.1
- O3-C2-C4: 111.2
- C2-C4-C5: 112.6
- C4-C5-C6: 123.6
- C5-C6-C7: 123.7
- C6-C7-O8: 107.0
- C6-C7-C9: 110.9
- O8-C7-C9: 111.0
- C7-C9-C10: 111.5
- C9-C10-C11: 121.0
- C9-C10-C15: 120.4
- C11-C10-C15: 118.5
- C10-C11-C12: 120.8